## Calculated geometry and vibrations of CSc1ccc2nc(C(N)=O)[nH]c2c1, C9H9N3OS (gas phase, Å, at the energy minimum)

23
CSc1ccc2nc(C(N)=O)[nH]c2c1 C9H9N3OS
H -0.7212 -2.1405 1.1942
C -1.6002 0.0907 -3.5995
N 0.0566 0.9412 -1.9401
C -0.3014 -0.6358 -0.3202
H 1.9526 1.9128 -0.0672
H -0.5493 1.7521 -4.1220
C 0.7710 -0.2285 4.4708
C -0.1409 -1.2751 0.9085
C 1.3762 1.0401 0.2031
N -1.1219 -0.8826 -1.3933
H 2.3081 0.7638 2.1025
C 0.4298 0.5110 -0.6802
H -1.8003 -1.6121 -1.5286
N -1.2518 1.0987 -4.4190
H -0.2450 0.1370 4.3483
S 1.1070 -1.5665 3.3056
C 1.5609 0.3993 1.4116
C 0.8063 -0.7416 1.7697
H 0.8852 -0.6546 5.4649
H -1.7035 1.1847 -5.3093
H 1.4796 0.5864 4.3521
O -2.4370 -0.7637 -3.8383
C -0.8610 0.0833 -2.3136

Frequencies (harmonic, cm-1): 20, 60, 84, 114, 129, 162, 212, 246, 254, 294, 316, 368, 386, 435, 447, 544, 558, 595, 617, 628, 668, 680, 708, 736, 773, 798, 831, 841, 876, 941, 970, 975, 992, 1005, 1087, 1104, 1145, 1172, 1248, 1290, 1306, 1350, 1357, 1374, 1472, 1473, 1480, 1490, 1516, 1563, 1612, 1621, 1664, 1763, 3051, 3146, 3149, 3191, 3202, 3212, 3596, 3654, 3744
Zero-point energy: 109.1 kcal/mol
Entropy at 298.15 K (vibrations below 60 cm^-1 counted as 60): 472.6 J/(mol K)
Rotational constants (GHz): 2.167, 0.270, 0.247